Electron affinities of radicals (calculated, isolated molecules, 298.15 K, ±0.5 kcal/mol)

{"radical": "CCn1ccc([S])n1", "anion": "CCn1ccc([S-])n1", "electron_affinity_kcal_per_mol": 47.9}